A relaxed molecule, computed positions (Å). Atoms in no particular order

H1: at (-5.17, -0.12, 1.07)
O2: at (-3.21, -0.13, 1.49)
C3: at (3.14, 2.14, -1.68)
C4: at (2.19, -0.97, 0.06)
H5: at (2.31, -1.64, -0.79)
H6: at (-1.23, 0.19, 3.01)
C7: at (-4.25, -0.36, 0.56)
O8: at (2.81, 0.30, -0.26)
C9: at (0.75, -0.78, 0.41)
C10: at (2.61, 0.74, -1.51)
H11: at (0.01, -1.32, -1.52)
H12: at (3.25, 2.37, -2.73)
C13: at (-0.94, -0.14, 2.02)
C14: at (-1.94, -0.36, 1.07)
C15: at (0.39, -0.35, 1.69)
H16: at (-4.14, 0.29, -0.31)
H17: at (-2.35, -0.97, -0.95)
O18: at (2.07, 0.12, -2.39)
C19: at (-0.26, -1.00, -0.52)
H20: at (4.07, 2.29, -1.13)
H21: at (-4.26, -1.40, 0.23)
C22: at (-1.60, -0.80, -0.20)
H23: at (1.15, -0.17, 2.43)
H24: at (2.76, -1.33, 0.90)
Br25: at (1.85, 3.39, -0.95)

Bonds of each atom but hydrogen, with their lengths:
O2: C7 1.41, C14 1.36
C3: C10 1.51, H12 1.08, H20 1.09, Br25 1.94
C4: H5 1.09, O8 1.45, C9 1.49, H24 1.08
C7: H1 1.08, O2 1.41, H16 1.09, H21 1.09
O8: C4 1.45, C10 1.34
C9: C4 1.49, C15 1.40, C19 1.39
C10: C3 1.51, O8 1.34, O18 1.20
C13: H6 1.08, C14 1.40, C15 1.39
C14: O2 1.36, C13 1.40, C22 1.39
C15: C9 1.40, C13 1.39, H23 1.08
O18: C10 1.20
C19: C9 1.39, H11 1.08, C22 1.39
C22: C14 1.39, H17 1.07, C19 1.39
Br25: C3 1.94

Double bond: C10=O18
Aromatic bonds: C9:C15, C9:C19, C13:C14, C13:C15, C14:C22, C19:C22

SMILES: COc1ccc(COC(=O)CBr)cc1

Atoms in the order of the SMILES: C7, O2, C14, C22, C19, C9, C4, O8, C10, O18, C3, Br25, C15, C13